**Enthalpies of homolysis, computed (isolated molecules, 298.15 K, from a machine-learned potential, ±2 kJ/mol)**

C#CCC=COCC=C:

bond,radicals formed,enthalpy of homolysis (kJ/mol)
C-O,C#CCC=C[O] + [CH2]C=C,198
C-H,C#C[CH]C=COCC=C + [H],327
C-H,C#CCC=CO[CH]C=C + [H],343
C-C,C#C[CH2] + [CH]=COCC=C,375
C-C,C#CCC=CO[CH2] + [CH]=C,411
C-O,[CH]=CCC#C + C=CC[O],421
C-C,[C]#C + [CH2]C=COCC=C,453
C-H,C#CCC=COC[C]=C + [H],456
C-H,C#CCC=[C]OCC=C + [H],458
C-H,C#CC[C]=COCC=C + [H],464
C-H,[CH]=CCOC=CCC#C + [H],467
C-H,[C]#CCC=COCC=C + [H],557

C#CCCOC=C:

bond,radicals formed,enthalpy of homolysis (kJ/mol)
C-O,C#CC[CH2] + C=C[O],280
C-C,C#C[CH2] + [CH2]OC=C,325
C-H,C#C[CH]COC=C + [H],379
C-H,C#CC[CH]OC=C + [H],410
C-O,C#CCC[O] + [CH]=C,422
C-H,C#CCCO[C]=C + [H],460
C-H,[CH]=COCCC#C + [H],473
C-C,[C]#C + [CH2]COC=C,526
C-H,[C]#CCCOC=C + [H],558

C#CCCOC=CC#N:

bond,radicals formed,enthalpy of homolysis (kJ/mol)
C-O,C#CC[CH2] + N#CC=C[O],278
C-C,C#C[CH2] + [CH2]OC=CC#N,329
C-H,C#C[CH]COC=CC#N + [H],379
C-H,C#CC[CH]OC=CC#N + [H],414
C-O,C#CCC[O] + [CH]=CC#N,438
C-H,C#CCCOC=[C]C#N + [H],452
C-H,C#CCCO[C]=CC#N + [H],467
C-C,[C]#C + [CH2]COC=CC#N,525
C-H,[C]#CCCOC=CC#N + [H],559
C-C,[CH]=COCCC#C + [C]#N,563

C=CC=COCC(F)F:

bond,radicals formed,enthalpy of homolysis (kJ/mol)
C-O,C=CC=C[O] + [CH2]C(F)F,232
C-C,[CH2]OC=CC=C + F[CH]F,384
C-H,C=CC=CO[CH]C(F)F + [H],408
C-O,[CH]=CC=C + [O]CC(F)F,425
C-H,C=CC=COC[C](F)F + [H],430
C-H,C=[C]C=COCC(F)F + [H],433
C-H,C=C[C]=COCC(F)F + [H],435
C-H,C=CC=[C]OCC(F)F + [H],462
C-H,[CH]=CC=COCC(F)F + [H],468
C-C,[CH]=C + [CH]=COCC(F)F,489
C-F,C=CC=COC[CH]F + [F],506

C=CCC=COC:

bond,radicals formed,enthalpy of homolysis (kJ/mol)
C-O,C=CCC=C[O] + [CH3],254
C-H,C=C[CH]C=COC + [H],315
C-C,[CH]=C + [CH2]C=COC,356
C-C,[CH2]C=C + [CH]=COC,363
C-H,[CH2]OC=CCC=C + [H],411
C-O,[CH]=CCC=C + C[O],420
C-H,C=[C]CC=COC + [H],452
C-H,C=CCC=[C]OC + [H],459
C-H,C=CC[C]=COC + [H],461
C-H,[CH]=CCC=COC + [H],465

C=CCC=COCC#N:

bond,radicals formed,enthalpy of homolysis (kJ/mol)
C-O,C=CCC=C[O] + [CH2]C#N,213
C-H,C=C[CH]C=COCC#N + [H],326
C-C,[CH]=C + [CH2]C=COCC#N,359
C-C,[CH2]C=C + [CH]=COCC#N,365
C-H,C=CCC=CO[CH]C#N + [H],374
C-O,[CH]=CCC=C + N#CC[O],426
C-H,C=[C]CC=COCC#N + [H],452
C-H,C=CC[C]=COCC#N + [H],457
C-H,C=CCC=[C]OCC#N + [H],460
C-H,[CH]=CCC=COCC#N + [H],466
C-C,[CH2]OC=CCC=C + [C]#N,479